Computed conformers (isolated molecules, atoms numbered as in the SMILES, hydrogens last, from a machine-learned potential, ±0.1 kcal/mol)

FC(F)(F)CCCCC1CC1:

| conformer | shape | relative energy (kcal/mol) |
| --- | --- | --- |
| 1 | F1-C2-C5-C6 60°; C2-C5-C6-C7 180°; C5-C6-C7-C8 -179°; C6-C7-C8-C9 179°; C7-C8-C9-C10 84° | 0.00 |
| 2 | F1-C2-C5-C6 60°; C2-C5-C6-C7 -179°; C5-C6-C7-C8 178°; C6-C7-C8-C9 65°; C7-C8-C9-C10 149° | 0.32 |
| 3 | F1-C2-C5-C6 -60°; C2-C5-C6-C7 -179°; C5-C6-C7-C8 179°; C6-C7-C8-C9 64°; C7-C8-C9-C10 -162° | 0.36 |
| 4 | F1-C2-C5-C6 -60°; C2-C5-C6-C7 -175°; C5-C6-C7-C8 -65°; C6-C7-C8-C9 -176°; C7-C8-C9-C10 84° | 0.59 |
| 5 | F1-C2-C5-C6 -60°; C2-C5-C6-C7 -175°; C5-C6-C7-C8 -61°; C6-C7-C8-C9 -59°; C7-C8-C9-C10 -77° | 0.68 |

CC(=O)c1cc(CN)ccc1Cl:

| conformer | shape | relative energy (kcal/mol) |
| --- | --- | --- |
| 1 | C1-C2-C4-C5 -146°; C5-C6-C7-N8 -140°; C6-C7-N8-H19 69° | 0.00 |
| 2 | C1-C2-C4-C5 145°; C5-C6-C7-N8 -137°; C6-C7-N8-H19 -174° | 0.10 |
| 3 | C1-C2-C4-C5 -145°; C5-C6-C7-N8 -86°; C6-C7-N8-H19 59° | 0.54 |
| 4 | C1-C2-C4-C5 144°; C5-C6-C7-N8 -171°; C6-C7-N8-H19 -64° | 1.14 |
| 5 | C1-C2-C4-C5 -33°; C5-C6-C7-N8 -33°; C6-C7-N8-H19 -68° | 1.52 |

CS[C@]1(O)SCS[C@H]1S(N)(=O)=O:

| conformer | shape | relative energy (kcal/mol) |
| --- | --- | --- |
| 1 | C1-S2-C3-O4 55°; S2-C3-O4-H16 80°; S7-C8-S9-N10 70°; C8-S9-N10-H20 -67°; hydrogen bond O4-H···O12 1.97 Å | 0.00 |
| 2 | C1-S2-C3-O4 46°; S2-C3-O4-H16 87°; S7-C8-S9-N10 -162°; C8-S9-N10-H20 -60°; hydrogen bond O4-H···O11 1.80 Å | 1.27 |
| 3 | C1-S2-C3-O4 52°; S2-C3-O4-H16 80°; S7-C8-S9-N10 -35°; C8-S9-N10-H20 -71°; hydrogen bond O4-H···O12 1.84 Å | 2.97 |
| 4 | C1-S2-C3-O4 -177°; S2-C3-O4-H16 86°; S7-C8-S9-N10 -157°; C8-S9-N10-H20 139°; hydrogen bond O4-H···O11 1.81 Å | 3.23 |